Proton affinities, calculated (gas phase, 298.15 K, ±0.6 kcal/mol)

COC(=O)c1cncc(N(C)C)c1

ion formed	atom	proton affinity (kcal/mol)
COC(=O)c1c[nH+]cc(N(C)C)c1	N	231.1
COC(=O)c1cncc([NH+](C)C)c1	N	218.2
COC(=[OH+])c1cncc(N(C)C)c1	O	204.4
C[OH+]C(=O)c1cncc(N(C)C)c1	O	184.1

CN(C)c1cnc(C(C)(C)C)nc1

ion formed	atom	proton affinity (kcal/mol)
CN(C)c1cnc(C(C)(C)C)[nH+]c1	N	232.0
C[NH+](C)c1cnc(C(C)(C)C)nc1	N	216.4

CNc1ccc(C(=O)c2cnco2)cc1

ion formed	atom	proton affinity (kcal/mol)
CNc1ccc(C(=[OH+])c2cnco2)cc1	O	223.1
CNc1ccc(C(=O)c2c[nH+]co2)cc1	N	215.3
C[NH2+]c1ccc(C(=O)c2cnco2)cc1	N	212.0